Enthalpies of isomers, computed (gas phase, 298.15 K)

C3H2ClNO (±1.2 kJ/mol)

isomer: enthalpy above the lowest of these (kJ/mol)
N#C[C@H]1O[C@@H]1Cl: 142
Clc1ccno1: 137
Clc1ccon1: 136
N#CC(=O)CCl: 61
Clc1cnco1: 44
Clc1ncco1: 42
Clc1cocn1: 40
N#CCC(=O)Cl: 0

C10H19Cl (±2 kJ/mol)

CC(C)(C)[C@@H]1CC[C@@H](Cl)CC1: 0
CC(C)(C)[C@H]1CCC[C@@H](Cl)C1: 0

C8H15NO2S (±0.9 kJ/mol)

NC(=O)[C@H]1CCCS[C@@H](CO)C1: 3
NC(=O)[C@H]1CCCS[C@H](CO)C1: 0

C7H11NO2 (±0.8 kJ/mol)

CC(=O)N1C[C@H]2CCO[C@@H]21: 156
CC(=O)N1C[C@H]2CCO[C@H]21: 0

C8H8BN (±1.9 kJ/mol)

C#CBCc1ccncc1: 97
BCc1ccc(C#N)cc1: 0

C9H13NO3S (±1 kJ/mol)

C=C[C@H](NC(C)=O)S/C=C/C(=O)OC: 1
C=C[C@H](NC(C)=O)S/C=C\C(=O)OC: 0

C9H12O2 (±0.9 kJ/mol)

CC(=O)C1=CCC[C@H]1[C@@H]1CO1: 1
CC(=O)C1=CCC[C@H]1[C@H]1CO1: 0

C6H7N3 (±0.8 kJ/mol)

N#CC/C=N\CCC#N: 15
N#CC/C=N/CCC#N: 0